## Effects of one substituent, computed (gas phase, 298.15 K, ±0.03 eV)

### Bond dissociation enthalpy

substituent	molecule	product	bond dissociation enthalpy (eV)
bromo	N#Cc1cccc(C(=O)OCBr)c1	N#Cc1[c]c(C(=O)OCBr)ccc1 + [H]	5.017
methyl	CCOC(=O)c1cccc(C#N)c1	CCOC(=O)c1[c]c(C#N)ccc1 + [H]	5.012
H	COC(=O)c1cccc(C#N)c1	COC(=O)c1[c]c(C#N)ccc1 + [H]	5.012
hydroxymethyl	N#Cc1cccc(C(=O)OCCO)c1	N#Cc1[c]c(C(=O)OCCO)ccc1 + [H]	5.014
cyano	N#CCOC(=O)c1cccc(C#N)c1	N#CCOC(=O)c1[c]c(C#N)ccc1 + [H]	5.013
formyl	N#Cc1cccc(C(=O)OCC=O)c1	N#Cc1[c]c(C(=O)OCC=O)ccc1 + [H]	5.014
methylsulfonyl	CS(=O)(=O)COC(=O)c1cccc(C#N)c1	CS(=O)(=O)COC(=O)c1[c]c(C#N)ccc1 + [H]	5.012
aminomethyl	N#Cc1cccc(C(=O)OCCN)c1	N#Cc1[c]c(C(=O)OCCN)ccc1 + [H]	4.997

### Deprotonation enthalpy

substituent	molecule	product	deprotonation enthalpy (eV)
difluoromethyl	Cc1ccc(CC(=O)CC(F)F)cc1	Cc1ccc(CC(=O)[CH-]C(F)F)cc1	15.047
2-hydroxyethyl	Cc1ccc(CC(=O)CCCO)cc1	Cc1ccc(CC(=O)[CH-]CCO)cc1	15.250
silyl	Cc1ccc(CC(=O)C[SiH3])cc1	Cc1ccc(CC(=O)[CH-][SiH3])cc1	15.216
cyclobutyl	Cc1ccc(CC(=O)CC2CCC2)cc1	Cc1ccc(CC(=O)[CH-]C2CCC2)cc1	15.614
carbamoyl	Cc1ccc(CC(=O)CC(N)=O)cc1	Cc1ccc(CC(=O)[CH-]C(N)=O)cc1	14.648
methoxymethyl	COCCC(=O)Cc1ccc(C)cc1	COC[CH-]C(=O)Cc1ccc(C)cc1	15.424
H	CC(=O)Cc1ccc(C)cc1	[CH2-]C(=O)Cc1ccc(C)cc1	15.785
cyano	Cc1ccc(CC(=O)CC#N)cc1	Cc1ccc(CC(=O)[CH-]C#N)cc1	14.510

### Hydrolysis of the C(=O)-O bond with O

substituent	molecule	product	reaction enthalpy (eV)
aminomethyl	N#CCC(=O)OC(=O)CCN	N#CCC(=O)O + NCCC(=O)O	-0.417
2-thienyl	N#CCC(=O)OC(=O)Cc1cccs1	N#CCC(=O)O + O=C(O)Cc1cccs1	-0.356
cyano	N#CCC(=O)OC(=O)CC#N	N#CCC(=O)O + N#CCC(=O)O	-0.468
4-chlorophenyl	N#CCC(=O)OC(=O)Cc1ccc(Cl)cc1	N#CCC(=O)O + O=C(O)Cc1ccc(Cl)cc1	-0.373
hydroxy	N#CCC(=O)OC(=O)CO	N#CCC(=O)O + O=C(O)CO	-0.526
dimethylphosphino	CP(C)CC(=O)OC(=O)CC#N	CP(C)CC(=O)O + N#CCC(=O)O	-0.397
dihydroxyboryl	N#CCC(=O)OC(=O)CB(O)O	N#CCC(=O)O + O=C(O)CB(O)O	-0.528
H	CC(=O)OC(=O)CC#N	CC(=O)O + N#CCC(=O)O	-0.408